Calculated geometry and vibrations of O=C(O)CCO/C=C/c1ccc([N+](=O)[O-])cc1, C11H11NO5 (isolated molecules, Å, at the energy minimum):

Vibrational wavenumbers, cm⁻¹: 23, 26, 34, 56, 58, 72, 104, 150, 174, 231, 259, 292, 312, 349, 370, 418, 442, 486, 512, 530, 534, 586, 640, 644, 674, 700, 714, 764, 820, 837, 846, 856, 870, 876, 899, 963, 985, 994, 1026, 1032, 1048, 1107, 1124, 1135, 1180, 1202, 1203, 1242, 1275, 1291, 1317, 1327, 1340, 1347, 1371, 1385, 1418, 1442, 1447, 1462, 1511, 1536, 1579, 1646, 1647, 1692, 1824, 3034, 3067, 3089, 3131, 3187, 3195, 3197, 3207, 3234, 3235, 3768
Zero-point energy: 560 kJ/mol
Entropy at 298.15 K (vibrations below 60 cm^-1 counted as 60): 537.0 J/(mol K)
Rotational constants (GHz): 1.980, 0.125, 0.123

28
O=C(O)CCO/C=C/c1ccc([N+](=O)[O-])cc1 C11H11NO5
O 0.11 2.16 5.96
C -0.28 -0.25 0.09
H 0.65 -2.12 -1.66
H -0.22 -1.33 0.21
O 2.31 -1.88 -3.59
H -0.25 1.36 -1.29
C 1.31 -2.00 -4.24
C -0.25 0.29 -1.14
H -0.22 -3.35 -3.72
C -0.31 1.97 3.70
C 0.13 0.65 3.71
H 0.46 -1.08 2.50
C -0.77 1.86 1.36
C -0.31 0.54 1.32
H -1.12 -2.13 -1.81
H -0.81 -1.81 -4.32
O -0.20 -0.36 -2.32
H -1.15 2.33 0.47
C -0.76 2.58 2.54
H 0.46 0.21 4.63
H -1.11 3.60 2.59
H 2.21 -1.81 -5.86
O -0.73 3.87 4.93
C -0.19 -1.78 -2.26
O 1.30 -1.95 -5.58
C 0.12 -0.05 2.51
C -0.06 -2.27 -3.68
N -0.31 2.72 4.96